## Binding of pairs of molecules (calculated, gas phase, best geometry found, against the relaxed molecules far apart, from a machine-learned potential, ±0.4 kJ/mol)

pair: energy gained on contact (kJ/mol)
NC=O with O=S=O: 32

9
NC=O and O=S=O, energy gained on contact 32 kJ/mol
N -0.872 0.618 -0.799
C -0.209 -0.483 -1.193
O 0.718 -0.995 -0.586
H -0.607 1.084 0.054
H -1.626 0.977 -1.351
H -0.578 -0.902 -2.137
O 0.801 1.080 1.665
S 1.505 -0.166 1.805
O 0.868 -1.212 2.542